Geometry and vibrations, calculated (gas phase, Å, at the energy minimum):

C(=N/c1nnco1)/C1CCCC1, C8H11N3O:

Frequencies (harmonic, cm-1): 28, 37, 63, 95, 158, 196, 274, 334, 369, 505, 561, 601, 643, 654, 720, 776, 782, 851, 855, 894, 912, 931, 964, 968, 985, 994, 1011, 1028, 1052, 1106, 1116, 1151, 1210, 1216, 1230, 1244, 1287, 1290, 1314, 1324, 1335, 1341, 1352, 1377, 1430, 1494, 1497, 1503, 1525, 1553, 1573, 1702, 3026, 3044, 3051, 3067, 3082, 3099, 3102, 3106, 3115, 3130, 3298
Zero-point energy: 500 kJ/mol
Entropy at 298.15 K (vibrations below 60 cm^-1 counted as 60): 429.2 J/(mol K)
Rotational constants (GHz): 2.322, 0.504, 0.462

23
C(=N/c1nnco1)/C1CCCC1 C8H11N3O
C -0.0084 1.4762 0.5901
N -1.1406 2.0449 0.4060
C -2.1198 1.4056 -0.3173
N -2.4508 0.1540 -0.3949
N -3.6049 0.1092 -1.1861
C -3.8534 1.3295 -1.5055
O -2.9739 2.2162 -0.9927
C 0.4985 0.1729 0.0809
C 0.3934 -0.9271 1.1639
C 1.5671 -1.8948 0.8826
C 2.3233 -1.3002 -0.3163
C 1.9879 0.1879 -0.2640
H 0.6784 2.0296 1.2300
H -4.6541 1.7041 -2.1154
H -0.0808 -0.1402 -0.7872
H 0.4981 -0.4813 2.1549
H -0.5842 -1.4005 1.1216
H 2.2223 -1.9518 1.7506
H 1.2171 -2.9042 0.6779
H 3.3930 -1.4987 -0.2833
H 1.9389 -1.7193 -1.2475
H 2.2059 0.7168 -1.1908
H 2.5471 0.6713 0.5426

C(=N/c1nncs1)/N1CCC[C@H]2CCO[C@H]21, C10H14N4OS:

Frequencies (harmonic, cm-1): 32, 37, 57, 89, 114, 162, 188, 221, 258, 287, 335, 365, 398, 425, 462, 496, 546, 573, 580, 641, 685, 700, 721, 767, 786, 806, 821, 848, 882, 906, 907, 924, 932, 957, 989, 1001, 1022, 1051, 1061, 1067, 1078, 1130, 1143, 1184, 1204, 1212, 1223, 1247, 1256, 1270, 1291, 1319, 1323, 1347, 1358, 1369, 1377, 1393, 1399, 1409, 1418, 1453, 1487, 1493, 1497, 1502, 1506, 1517, 1542, 1688, 3020, 3028, 3044, 3050, 3055, 3060, 3075, 3089, 3094, 3108, 3119, 3134, 3183, 3242
Zero-point energy: 646 kJ/mol
Entropy at 298.15 K (vibrations below 60 cm^-1 counted as 60): 488.1 J/(mol K)
Rotational constants (GHz): 1.331, 0.260, 0.236

30
C(=N/c1nncs1)/N1CCC[C@H]2CCO[C@H]21 C10H14N4OS
C -1.3986 1.0632 1.2690
N -2.6103 0.6734 1.4703
C -3.1340 -0.4878 0.9717
N -2.5661 -1.6676 1.0001
N -3.3872 -2.6597 0.5325
C -4.5513 -2.2131 0.1723
S -4.7662 -0.5189 0.3764
N -0.4639 0.6934 0.3670
C -0.6964 -0.1033 -0.8326
C 0.2081 -1.3221 -0.8154
C 1.6599 -0.8614 -0.7780
C 1.9468 0.0749 0.3980
C 3.1739 0.9445 0.1431
C 2.6015 2.0708 -0.7253
O 1.1997 2.1357 -0.4362
C 0.8815 1.1612 0.5481
H -1.0478 1.8553 1.9247
H -5.3226 -2.8546 -0.2211
H -1.7425 -0.3738 -0.8866
H -0.4621 0.5306 -1.6912
H 0.0254 -1.9248 -1.7052
H -0.0435 -1.9291 0.0550
H 2.3394 -1.7126 -0.7207
H 1.8858 -0.3403 -1.7129
H 2.0194 -0.4964 1.3235
H 3.5615 1.3457 1.0793
H 3.9769 0.4056 -0.3566
H 3.0547 3.0361 -0.5048
H 2.7186 1.8678 -1.7902
H 0.9393 1.6073 1.5457